**Calculated conformers of COC[C@H]1CC[C@@H]2C[C@H](Cl)[C@@]2(Br)N1 (gas phase, atoms numbered as in the SMILES, hydrogens last, ±0.4 kJ/mol)**

conformer: shape | relative energy (kJ/mol)
1: C1-O2-C3-C4 176°; O2-C3-C4-C5 176°; C3 on C4 equatorial; C8 on C7 equatorial; C9 on C11 equatorial; Br12 on C11 axial | 0.00
2: C1-O2-C3-C4 -77°; O2-C3-C4-C5 -180°; C3 on C4 equatorial; C8 on C7 equatorial; C9 on C11 equatorial; Br12 on C11 axial | 3.26
3: C1-O2-C3-C4 -180°; O2-C3-C4-C5 64°; C3 on C4 equatorial; C8 on C7 equatorial; C9 on C11 equatorial; Br12 on C11 axial | 6.15
4: C1-O2-C3-C4 -178°; O2-C3-C4-C5 -57°; C3 on C4 equatorial; C8 on C7 equatorial; C9 on C11 equatorial; Br12 on C11 axial | 9.68
5: C1-O2-C3-C4 78°; O2-C3-C4-C5 60°; C3 on C4 equatorial; C8 on C7 equatorial; C9 on C11 equatorial; Br12 on C11 axial | 10.24